Relaxed molecules: calculated positions (Å); atoms in no particular order

17
C6H8ClNO
C 0.223 0.482 -0.426
H -0.814 1.175 2.026
O 0.605 1.610 -0.216
C -0.952 -0.115 0.304
H 2.861 0.401 -0.909
C -2.704 0.285 1.993
H -0.603 -1.020 0.808
H 0.450 -1.370 -1.527
Cl 2.533 -1.461 0.481
C -1.560 0.869 1.294
N -3.607 -0.197 2.531
H -1.883 1.772 0.780
H 0.881 0.108 -2.404
C 0.933 -0.398 -1.438
C 2.390 -0.564 -1.062
H -1.690 -0.445 -0.431
H 2.935 -1.134 -1.807

Bonds of each atom but hydrogen, with their lengths:
C1: O3 1.209, C4 1.507, C14 1.517
O3: C1 1.209
C4: C1 1.507, H7 1.093, C10 1.523, H16 1.093
C6: C10 1.462, N11 1.156
Cl9: C15 1.791
C10: H2 1.089, C4 1.523, C6 1.462, H12 1.088
N11: C6 1.156
C14: C1 1.517, H8 1.089, H13 1.092, C15 1.514
C15: H5 1.085, Cl9 1.791, C14 1.514, H17 1.085

Double bond: C1=O3
Triple bond: C6#N11

SMILES: N#CCCC(=O)CCCl

Atoms in the order of the SMILES: N11, C6, C10, C4, C1, O3, C14, C15, Cl9


16
C3H8ClO3P
O -1.231 -0.138 0.722
Cl 2.761 0.564 1.636
H -0.546 -0.374 2.677
C -0.973 0.390 2.025
H -1.926 0.717 2.427
C 2.331 0.039 -0.030
H -0.692 0.664 -2.171
H -1.545 -0.589 -3.102
H 2.915 0.657 -0.701
C -1.353 -0.198 -2.110
H -0.285 1.230 1.962
O 0.987 0.236 -0.292
P -0.054 -1.019 0.051
H -2.286 0.086 -1.630
O -0.726 -1.256 -1.372
H 2.624 -1.007 -0.093

Bonds of each atom but hydrogen, with their lengths:
O1: C4 1.429, P13 1.616
Cl2: C6 1.799
C4: O1 1.429, H3 1.091, H5 1.085, H11 1.088
C6: Cl2 1.799, H9 1.083, O12 1.383, H16 1.088
C10: H7 1.088, H8 1.083, H14 1.087, O15 1.434
O12: C6 1.383, P13 1.666
P13: O1 1.616, O12 1.666, O15 1.591
O15: C10 1.434, P13 1.591

SMILES: COP(OC)OCCl

Atoms in the order of the SMILES: C4, O1, P13, O15, C10, O12, C6, Cl2